**Conformers, calculated (gas phase, atoms numbered as in the SMILES, hydrogens last, ±0.1 kcal/mol)**

CCCNC(=O)CC=O:

conformer: shape | ΔE (kcal/mol)
1: C1-C2-C3-N4 -179°; C2-C3-N4-C5 80°; C3-N4-C5-O6 2°; N4-C5-C7-C8 6°; C5-C7-C8-O9 -3°; hydrogen bond N4-H···O9 1.95 Å | 0.00
2: C1-C2-C3-N4 62°; C2-C3-N4-C5 83°; C3-N4-C5-O6 5°; N4-C5-C7-C8 25°; C5-C7-C8-O9 -18°; hydrogen bond N4-H···O9 1.97 Å | 0.02
3: C1-C2-C3-N4 -180°; C2-C3-N4-C5 85°; C3-N4-C5-O6 4°; N4-C5-C7-C8 19°; C5-C7-C8-O9 -13°; hydrogen bond N4-H···O9 1.96 Å | 0.03
4: C1-C2-C3-N4 -62°; C2-C3-N4-C5 -82°; C3-N4-C5-O6 -1°; N4-C5-C7-C8 -2°; C5-C7-C8-O9 -1°; hydrogen bond N4-H···O9 1.95 Å | 0.03
5: C1-C2-C3-N4 -179°; C2-C3-N4-C5 -158°; C3-N4-C5-O6 3°; N4-C5-C7-C8 21°; C5-C7-C8-O9 -16°; hydrogen bond N4-H···O9 1.97 Å | 0.71

C[Si](C)(C)c1ccc(S(C)(=O)=O)cc1C(F)(F)F:

1: C1-Si2-C5-C6 100°; C7-C8-S9-C10 -93°; C13-C14-C15-F16 -139° | 0.00
2: C1-Si2-C5-C6 -135°; C7-C8-S9-C10 91°; C13-C14-C15-F16 -139° | 0.02

C=Cc1ncccc1C(C)(C)C:

1: C1-C2-C3-N4 -1°; C7-C8-C9-C10 118° | 0.00
2: C1-C2-C3-N4 28°; C7-C8-C9-C10 179° | 3.59